# Calculated conformers of C(=N/c1ccccc1)/n1nncc1Nc1cncc2ccccc12 (gas phase, atoms numbered as in the SMILES, hydrogens last, from a machine-learned potential, ±0.1 kcal/mol)

conformer	shape	relative energy (kcal/mol)
1	C1-N2-C3-C4 -132°; N2-C1-N9-N10 -141°; C12-C13-N14-C15 8°; C13-N14-C15-C16 112°	0.00
2	C1-N2-C3-C4 -140°; N2-C1-N9-N10 -141°; C12-C13-N14-C15 -15°; C13-N14-C15-C16 -46°	1.15
3	C1-N2-C3-C4 -118°; N2-C1-N9-N10 -161°; C12-C13-N14-C15 0°; C13-N14-C15-C16 -115°	2.58